Computed conformers (gas phase, atoms numbered as in the SMILES, hydrogens last, ±0.4 kJ/mol)

**C=CCS/C=C\c1cccs1**

conformer	shape	ΔE (kJ/mol)
1	C1-C2-C3-S4 117°; C2-C3-S4-C5 -64°; C3-S4-C5-C6 -167°; C5-C6-C7-C8 -12°	0.00
2	C1-C2-C3-S4 -119°; C2-C3-S4-C5 66°; C3-S4-C5-C6 -178°; C5-C6-C7-C8 -2°	0.17
3	C1-C2-C3-S4 -1°; C2-C3-S4-C5 -72°; C3-S4-C5-C6 177°; C5-C6-C7-C8 1°	4.22
4	C1-C2-C3-S4 1°; C2-C3-S4-C5 71°; C3-S4-C5-C6 -168°; C5-C6-C7-C8 -11°	4.38
5	C1-C2-C3-S4 118°; C2-C3-S4-C5 75°; C3-S4-C5-C6 -163°; C5-C6-C7-C8 -12°	5.56

**NS(=O)(=O)c1ccnc(NCc2ccnc3c2CCCCCC3)n1**

conformer	shape	ΔE (kJ/mol)
1	H25-N1-S2-O3 -174°; N1-S2-C5-C6 -133°; N8-C9-N10-C11 -171°; C9-N10-C11-C12 113°; N10-C11-C12-C13 96°	0.00
2	H25-N1-S2-O3 -44°; N1-S2-C5-C6 -134°; N8-C9-N10-C11 -21°; C9-N10-C11-C12 -58°; N10-C11-C12-C13 117°	3.94
3	H25-N1-S2-O3 -173°; N1-S2-C5-C6 -141°; N8-C9-N10-C11 4°; C9-N10-C11-C12 -175°; N10-C11-C12-C13 -103°	4.22
4	H25-N1-S2-O3 4°; N1-S2-C5-C6 -2°; N8-C9-N10-C11 -11°; C9-N10-C11-C12 169°; N10-C11-C12-C13 -38°	21.27
5	H25-N1-S2-O3 -123°; N1-S2-C5-C6 -121°; N8-C9-N10-C11 -10°; C9-N10-C11-C12 167°; N10-C11-C12-C13 100°	28.94

**c1[nH]cc2c1CCC[C@H]1CCCC[C@H]21**

conformer	shape	ΔE (kJ/mol)
1	C8 on C9 equatorial; C4 on C14 equatorial	0.00
2	C8 on C9 equatorial; C4 on C14 equatorial	12.17
3	differs in other angles	26.09
4	differs in other angles	26.30

**c1[nH]cc2c1CCC[C@H]1CCCC[C@@H]21**

conformer	shape	ΔE (kJ/mol)
1	C8 on C9 axial; C4 on C14 equatorial	0.00
2	C8 on C9 equatorial; C4 on C14 axial	1.14
3	differs in other angles	25.93

**O=C[C@H](O)[C@H](O)Cl**

conformer	shape	ΔE (kJ/mol)
1	O1-C2-C3-O4 -2°; C2-C3-O4-H10 -4°; C2-C3-C5-O6 47°; C3-C5-O6-H12 167°; hydrogen bond O4-H···O1 2.02 Å	0.00
2	O1-C2-C3-O4 1°; C2-C3-O4-H10 -1°; C2-C3-C5-O6 -54°; C3-C5-O6-H12 -175°; hydrogen bond O4-H···O1 2.02 Å	4.28
3	O1-C2-C3-O4 -6°; C2-C3-O4-H10 9°; C2-C3-C5-O6 57°; C3-C5-O6-H12 52°; hydrogen bond O4-H···O1 1.99 Å	4.57
4	O1-C2-C3-O4 -176°; C2-C3-O4-H10 -169°; C2-C3-C5-O6 180°; C3-C5-O6-H12 -176°	9.28
5	O1-C2-C3-O4 159°; C2-C3-O4-H10 -177°; C2-C3-C5-O6 -64°; C3-C5-O6-H12 51°; hydrogen bond O6-H···O1 1.97 Å	10.18

**O=C[C@H](O)[C@@H](O)Cl**

conformer	shape	ΔE (kJ/mol)
1	O1-C2-C3-O4 168°; C2-C3-O4-H10 -77°; C2-C3-C5-O6 -57°; C3-C5-O6-H12 44°; hydrogen bond O6-H···O1 1.93 Å	0.00
2	O1-C2-C3-O4 -5°; C2-C3-O4-H10 8°; C2-C3-C5-O6 70°; C3-C5-O6-H12 47°; hydrogen bond O4-H···O1 2.03 Å; hydrogen bond O6-H···O4 2.22 Å	1.16
3	O1-C2-C3-O4 -4°; C2-C3-O4-H10 -1°; C2-C3-C5-O6 -68°; C3-C5-O6-H12 -180°; hydrogen bond O4-H···O1 2.04 Å	3.16
4	O1-C2-C3-O4 3°; C2-C3-O4-H10 -4°; C2-C3-C5-O6 172°; C3-C5-O6-H12 -42°; hydrogen bond O4-H···O1 2.01 Å; hydrogen bond O6-H···O4 2.16 Å	8.00
5	O1-C2-C3-O4 1°; C2-C3-O4-H10 0°; C2-C3-C5-O6 -174°; C3-C5-O6-H12 -168°; hydrogen bond O4-H···O1 1.99 Å	9.56